# Computed proton affinities (gas phase, 298.15 K, machine-learned potential, ±2 kJ/mol)

## CCc1ccc(CN)s1

ion formed: atom | proton affinity (kJ/mol)
- CCc1ccc(C[NH3+])s1: N | 925.0

## CCc1ccc(O)s1

- CCc1ccc([OH2+])s1: O | 734.8

## CN(C)c1ccc(N)s1

- C[NH+](C)c1ccc(N)s1: N | 939.5
- CN(C)c1ccc([NH3+])s1: N | 898.5

## CN(C)c1ccc(O)s1

- C[NH+](C)c1ccc(O)s1: N | 928.1
- CN(C)c1ccc([OH2+])s1: O | 757.6

## COc1ccc(CN)s1

- COc1ccc(C[NH3+])s1: N | 928.0
- C[OH+]c1ccc(CN)s1: O | 782.8

## COc1cccs1

- C[OH+]c1cccs1: O | 758.8

## CS(=O)c1ccc(O)s1

- CS(=[OH+])c1ccc(O)s1: O | 911.0
- CS(=O)c1ccc([OH2+])s1: O | 710.6